# Effects of one substituent, calculated (gas phase, 298.15 K, ±2 kJ/mol)

## Bond dissociation enthalpy

substituent,molecule,product,bond dissociation enthalpy (kJ/mol)
acetamido,C=CCCCCCNC(C)=O,C=C[CH]CCCCNC(C)=O + [H],356.0
bromo,C=CCCCCCBr,C=C[CH]CCCCBr + [H],356.2
acetoxy,C=CCCCCCOC(C)=O,C=C[CH]CCCCOC(C)=O + [H],356.4
aminomethyl,C=CCCCCCCN,C=C[CH]CCCCCN + [H],356.4
cyano,C=CCCCCCC#N,C=C[CH]CCCCC#N + [H],356.4
vinyl,C=CCCCCCC=C,C=C[CH]CCCCC=C + [H],356.6
acetyl,C=CCCCCCC(C)=O,C=C[CH]CCCCC(C)=O + [H],357.1
mercapto,C=CCCCCCS,C=C[CH]CCCCS + [H],357.5
trifluoromethyl,C=CCCCCCC(F)(F)F,C=C[CH]CCCCC(F)(F)F + [H],357.6
H,C=CCCCCC,C=C[CH]CCCC + [H],357.6
benzyl,C=CCCCCCCc1ccccc1,C=C[CH]CCCCCc1ccccc1 + [H],357.7
methylsulfonyl,C=CCCCCCS(C)(=O)=O,C=C[CH]CCCCS(C)(=O)=O + [H],357.8
ethynyl,C#CCCCCCC=C,C#CCCCC[CH]C=C + [H],357.9
hydroxy,C=CCCCCCO,C=C[CH]CCCCO + [H],358.2
nitro,C=CCCCCC[N+](=O)[O-],C=C[CH]CCCC[N+](=O)[O-] + [H],358.2
methoxy,C=CCCCCCOC,C=C[CH]CCCCOC + [H],358.3
carboxy,C=CCCCCCC(=O)O,C=C[CH]CCCCC(=O)O + [H],358.6
isopropyl,C=CCCCCCC(C)C,C=C[CH]CCCCC(C)C + [H],359.6
methyl,C=CCCCCCC,C=C[CH]CCCCC + [H],360.2
hydroxymethyl,C=CCCCCCCO,C=C[CH]CCCCCO + [H],362.6

## Deprotonation enthalpy

substituent,molecule,product,deprotonation enthalpy (kJ/mol)
nitro,CN(C)CS(=O)(=O)NC[N+](=O)[O-],CN(C)CS(=O)(=O)N[CH-][N+](=O)[O-],1421.2
formyl,CN(C)CS(=O)(=O)NCC=O,CN(C)CS(=O)(=O)N[CH-]C=O,1432.3
acetyl,CC(=O)CNS(=O)(=O)CN(C)C,CC(=O)[CH-]NS(=O)(=O)CN(C)C,1448.9
carboxy,CN(C)CS(=O)(=O)NCC(=O)O,CN(C)CS(=O)(=O)N[CH-]C(=O)O,1454.0
methoxycarbonyl,COC(=O)CNS(=O)(=O)CN(C)C,COC(=O)[CH-]NS(=O)(=O)CN(C)C,1462.3
methylsulfonyl,CN(C)CS(=O)(=O)NCS(C)(=O)=O,CN(C)CS(=O)(=O)N[CH-]S(C)(=O)=O,1475.7
cyano,CN(C)CS(=O)(=O)NCC#N,CN(C)CS(=O)(=O)N[CH-]C#N,1478.2
carbamoyl,CN(C)CS(=O)(=O)NCC(N)=O,CN(C)CS(=O)(=O)N[CH-]C(N)=O,1496.5

substituent,molecule,product,deprotonation enthalpy (kJ/mol)
carboxy,COC(=O)c1cccc(NC(=O)CC(=O)O)c1,COC(=O)c1cccc([N-]C(=O)CC(=O)O)c1,1371.2
methylsulfonyl,COC(=O)c1cccc(NC(=O)CS(C)(=O)=O)c1,COC(=O)c1cccc([N-]C(=O)CS(C)(=O)=O)c1,1394.2
carbamoyl,COC(=O)c1cccc(NC(=O)CC(N)=O)c1,COC(=O)c1cccc([N-]C(=O)CC(N)=O)c1,1402.2
acetamido,COC(=O)c1cccc(NC(=O)CNC(C)=O)c1,COC(=O)c1cccc([N-]C(=O)CNC(C)=O)c1,1404.4
trifluoromethyl,COC(=O)c1cccc(NC(=O)CC(F)(F)F)c1,COC(=O)c1cccc([N-]C(=O)CC(F)(F)F)c1,1405.1
hydroxymethyl,COC(=O)c1cccc(NC(=O)CCO)c1,COC(=O)c1cccc([N-]C(=O)CCO)c1,1410.4
formyl,COC(=O)c1cccc(NC(=O)CC=O)c1,COC(=O)c1cccc([N-]C(=O)CC=O)c1,1411.7
mercapto,COC(=O)c1cccc(NC(=O)CS)c1,COC(=O)c1cccc([N-]C(=O)CS)c1,1415.4
acetoxy,COC(=O)c1cccc(NC(=O)COC(C)=O)c1,COC(=O)c1cccc([N-]C(=O)COC(C)=O)c1,1417.6
acetyl,COC(=O)c1cccc(NC(=O)CC(C)=O)c1,COC(=O)c1cccc([N-]C(=O)CC(C)=O)c1,1421.2
chloro,COC(=O)c1cccc(NC(=O)CCl)c1,COC(=O)c1cccc([N-]C(=O)CCl)c1,1423.1
fluoro,COC(=O)c1cccc(NC(=O)CF)c1,COC(=O)c1cccc([N-]C(=O)CF)c1,1428.5
methylthio,COC(=O)c1cccc(NC(=O)CSC)c1,COC(=O)c1cccc([N-]C(=O)CSC)c1,1432.1
ethynyl,C#CCC(=O)Nc1cccc(C(=O)OC)c1,C#CCC(=O)[N-]c1cccc(C(=O)OC)c1,1434.3
tert-butyl,COC(=O)c1cccc(NC(=O)CC(C)(C)C)c1,COC(=O)c1cccc([N-]C(=O)CC(C)(C)C)c1,1435.1
methoxy,COCC(=O)Nc1cccc(C(=O)OC)c1,COCC(=O)[N-]c1cccc(C(=O)OC)c1,1440.3
methyl,CCC(=O)Nc1cccc(C(=O)OC)c1,CCC(=O)[N-]c1cccc(C(=O)OC)c1,1441.0
H,COC(=O)c1cccc(NC(C)=O)c1,COC(=O)c1cccc([N-]C(C)=O)c1,1441.1
cyclopropyl,COC(=O)c1cccc(NC(=O)CC2CC2)c1,COC(=O)c1cccc([N-]C(=O)CC2CC2)c1,1441.2
dimethylamino,COC(=O)c1cccc(NC(=O)CN(C)C)c1,COC(=O)c1cccc([N-]C(=O)CN(C)C)c1,1448.3